Bond dissociation enthalpies, computed (gas phase, 298.15 K, from a machine-learned potential, ±0.019 eV):

CCc1nnn[nH]1:

bond,radicals formed,bond dissociation enthalpy (eV)
C-C,[CH3] (methyl radical) + [CH2]c1nnn[nH]1,3.535
C-C,[CH2]C (ethyl radical) + [c]1nnn[nH]1,4.935
C-H,[CH2]Cc1nnn[nH]1 + [H] (hydrogen atom),4.405
C-H,C[CH]c1nnn[nH]1 + [H] (hydrogen atom),3.894
N-H,CCC1=NN=N[N]1 + [H] (hydrogen atom),4.669

CCC=CN=[N+]=[N-]:

bond,radicals formed,bond dissociation enthalpy (eV)
C-C,[CH3] (methyl radical) + [CH2]C=CN=[N+]=[N-],3.128
C-C,[CH2]C (ethyl radical) + [CH]=CN=[N+]=[N-],4.433
C-N,[CH]=CCC + [N]=[N+]=[N-],3.766
C-H,[CH2]CC=CN=[N+]=[N-] + [H] (hydrogen atom),4.423
C-H,C[CH]C=CN=[N+]=[N-] + [H] (hydrogen atom),3.565
C-H,CC[C]=CN=[N+]=[N-] + [H] (hydrogen atom),4.815
C-H,CCC=[C]N=[N+]=[N-] + [H] (hydrogen atom),4.708

CNC1CC(C)C1(C)F:

bond,radicals formed,bond dissociation enthalpy (eV)
C-N,[CH3] (methyl radical) + CC1CC([NH])C1(C)F,3.538
C-N,C[NH] + CC1C[CH]C1(C)F,3.748
C-C,CNC1C[CH]C1(C)F + [CH3] (methyl radical),3.987
C-C,CNC1CC(C)[C]1F + [CH3] (methyl radical),4.104
C-F,CNC1CC(C)[C]1C + [F] (fluorine atom),5.103
C-H,[CH2]NC1CC(C)C1(C)F + [H] (hydrogen atom),4.055
N-H,C[N]C1CC(C)C1(C)F + [H] (hydrogen atom),4.078
C-H,CN[C]1CC(C)C1(C)F + [H] (hydrogen atom),3.996
C-H,CNC1[CH]C(C)C1(C)F + [H] (hydrogen atom),4.438
C-H,CNC1C[C](C)C1(C)F + [H] (hydrogen atom),4.300
C-H,[CH2]C1CC(NC)C1(C)F + [H] (hydrogen atom),4.355
C-H,[CH2]C1(F)C(C)CC1NC + [H] (hydrogen atom),4.421

CSCCCCBr:

bond,radicals formed,bond dissociation enthalpy (eV)
C-S,[CH3] (methyl radical) + [S]CCCCBr,3.188
C-S,C[S] + [CH2]CCCBr,3.169
C-C,[CH2]SC + [CH2]CCBr,3.566
C-C,[CH2]CSC + [CH2]CBr,3.763
C-C,[CH2]CCSC + [CH2]Br,3.916
C-Br,[CH2]CCCSC + [Br] (bromine atom),3.119
C-H,[CH2]SCCCCBr + [H] (hydrogen atom),4.050
C-H,CS[CH]CCCBr + [H] (hydrogen atom),4.009
C-H,CSC[CH]CCBr + [H] (hydrogen atom),4.222
C-H,CSCC[CH]CBr + [H] (hydrogen atom),4.163
C-H,CSCCC[CH]Br + [H] (hydrogen atom),4.276